**Conformers (computed, gas phase, atoms numbered as in the SMILES, hydrogens last, ±0.004 eV)**

**CCC/C=C/C(F)F**

{"conformer": "1", "shape": "C1-C2-C3-C4 179°; C2-C3-C4-C5 118°; C4-C5-C6-F7 121°", "delta_e_ev": 0.000}
{"conformer": "2", "shape": "C1-C2-C3-C4 -65°; C2-C3-C4-C5 119°; C4-C5-C6-F7 121°", "delta_e_ev": 0.003}
{"conformer": "3", "shape": "C1-C2-C3-C4 -180°; C2-C3-C4-C5 0°; C4-C5-C6-F7 121°", "delta_e_ev": 0.004}
{"conformer": "4", "shape": "C1-C2-C3-C4 65°; C2-C3-C4-C5 114°; C4-C5-C6-F7 120°", "delta_e_ev": 0.026}
{"conformer": "5", "shape": "C1-C2-C3-C4 -179°; C2-C3-C4-C5 -119°; C4-C5-C6-F7 7°", "delta_e_ev": 0.036}

**CCC/C=C\C(F)F**

{"conformer": "1", "shape": "C1-C2-C3-C4 -67°; C2-C3-C4-C5 112°; C4-C5-C6-F7 121°", "delta_e_ev": 0.000}
{"conformer": "2", "shape": "C1-C2-C3-C4 176°; C2-C3-C4-C5 114°; C4-C5-C6-F7 119°", "delta_e_ev": 0.006}
{"conformer": "3", "shape": "C1-C2-C3-C4 60°; C2-C3-C4-C5 106°; C4-C5-C6-F7 116°", "delta_e_ev": 0.035}